Distorted molecules, computed positions (Å), relaxed positions (Å), forces (kcal/mol/Å, ±0.2) and work on the way back, half of force times distance (kcal/mol). Atoms in the order of the SMILES, hydrogens last

## CS(=O)(=O)CCCCC#N

atom x y z x0 y0 z0 Fx Fy Fz work
C1 2.698 0.954 1.208 2.698 0.954 1.208 -18.8 -78.7 120.4 0.0
S2 1.014 0.431 1.295 1.014 0.431 1.295 -0.4 -0.5 2.7 0.0
O3 0.875 -0.455 2.415 0.875 -0.455 2.415 -0.5 -0.1 -0.4 0.0
O4 0.188 1.605 1.212 0.188 1.605 1.212 0.8 -0.4 -0.4 0.0
C5 0.792 -0.518 -0.193 0.792 -0.518 -0.193 -0.4 -0.2 0.3 0.0
C6 -0.498 -1.335 -0.156 -0.498 -1.335 -0.156 0.2 -0.1 -0.3 0.0
C7 -1.788 -0.535 0.001 -1.788 -0.535 0.001 -0.3 0.4 0.3 0.0
C8 -1.949 0.603 -1.013 -1.949 0.603 -1.013 0.7 0.0 -0.2 0.0
C9 -1.723 0.148 -2.385 -1.723 0.148 -2.385 -0.2 0.4 1.2 0.0
N10 -1.505 -0.249 -3.449 -1.505 -0.249 -3.449 0.2 -0.4 -1.1 0.0
H11 2.828 1.470 0.414 2.846 1.540 0.305 20.4 81.3 -125.2 9.9
H12 2.857 1.571 2.089 2.857 1.571 2.089 -0.4 -1.6 1.3 0.0
H13 3.348 0.083 1.233 3.348 0.083 1.233 -1.1 0.0 1.8 0.0
H14 1.651 -1.185 -0.266 1.651 -1.185 -0.266 0.3 -0.1 -0.1 0.0
H15 0.820 0.184 -1.026 0.820 0.184 -1.026 0.1 0.1 -0.3 0.0
H16 -0.535 -1.901 -1.089 -0.535 -1.901 -1.089 0.0 0.2 0.3 0.0
H17 -0.430 -2.055 0.659 -0.430 -2.055 0.659 0.1 -0.1 0.2 0.0
H18 -1.843 -0.093 0.996 -1.843 -0.093 0.996 0.0 -0.3 -0.3 0.0
H19 -2.626 -1.225 -0.096 -2.626 -1.225 -0.096 0.0 0.0 0.0 0.0
H20 -1.244 1.404 -0.792 -1.244 1.404 -0.792 -0.2 -0.2 0.0 0.0
H21 -2.948 1.028 -0.948 -2.948 1.028 -0.948 -0.4 0.1 0.1 0.0

Sum of the work: 9.9 kcal/mol. Energy above the relaxed shape: 8.7 kcal/mol

## C#CCC/C(=N\CP(C)C)OC

atom x y z x0 y0 z0 Fx Fy Fz work
C1 0.342 2.678 -3.915 0.215 2.649 -3.972 -38.4 63.9 -140.7 5.5
C2 0.675 1.988 -3.034 0.529 2.194 -2.900 13.8 -8.0 101.6 5.0
C3 0.921 1.680 -1.646 0.898 1.606 -1.616 -29.0 -144.9 -121.5 3.9
C4 0.917 0.008 -1.724 0.971 0.074 -1.702 129.6 86.2 -29.5 6.0
C5 1.368 -0.445 -0.459 1.378 -0.517 -0.384 34.7 -90.0 114.8 7.7
N6 0.706 -1.074 0.521 0.685 -1.114 0.495 11.5 21.5 -48.2 0.1
C7 -0.745 -1.336 0.391 -0.739 -1.290 0.302 -11.8 7.0 -51.2 2.4
P8 -1.606 0.237 1.066 -1.664 0.178 0.957 -51.9 -30.7 -79.6 6.7
C9 -1.419 -0.103 2.728 -1.375 -0.094 2.748 68.6 -64.9 30.2 1.5
C10 -3.432 -0.468 0.884 -3.366 -0.497 0.814 109.4 -72.5 10.4 4.3
O11 2.783 -0.372 -0.237 2.698 -0.311 -0.182 -56.6 13.1 13.7 3.2
C12 3.178 -0.754 1.141 3.213 -0.768 1.065 92.7 51.0 -99.8 5.1
H13 0.075 3.096 -4.902 -0.061 3.062 -4.910 7.9 -10.0 31.8 -0.5
H14 0.197 1.813 -1.007 0.162 1.890 -0.862 -94.2 37.4 69.1 8.1
H15 1.772 2.008 -1.329 1.865 1.995 -1.297 118.4 40.3 42.6 5.9
H16 -0.012 -0.285 -1.895 0.007 -0.316 -2.018 -89.2 -27.6 -27.0 1.2
H17 1.671 -0.179 -2.586 1.711 -0.208 -2.449 -32.4 -6.3 36.4 1.9
H18 -1.045 -1.494 -0.774 -1.033 -1.431 -0.743 8.9 9.3 59.3 1.3
H19 -1.138 -2.275 0.927 -1.051 -2.179 0.854 25.0 32.0 -11.3 3.0
H20 -1.844 0.531 3.369 -1.946 0.632 3.326 -47.9 66.0 50.4 4.7
H21 -1.711 -1.099 3.078 -1.663 -1.102 3.052 2.9 -1.7 -8.6 0.2
H22 -0.345 0.037 2.945 -0.317 0.049 2.963 -4.3 -8.7 -0.9 -0.1
H23 -3.697 -0.586 -0.097 -3.664 -0.528 -0.233 -8.5 0.3 -64.6 4.3
H24 -4.100 0.148 1.287 -4.059 0.158 1.340 -61.7 51.0 51.5 0.4
H25 -3.410 -1.549 1.257 -3.441 -1.501 1.237 -5.7 37.4 4.0 0.9
H26 2.983 -1.726 1.249 3.063 -1.840 1.173 -10.0 -88.8 9.8 4.3
H27 4.317 -0.528 1.092 4.270 -0.527 1.048 -47.1 -10.6 10.4 0.9
H28 2.689 -0.263 1.874 2.716 -0.263 1.892 -34.9 48.3 47.1 0.0

Sum of the work: 87.8 kcal/mol. Energy above the relaxed shape: 89.4 kcal/mol

## C#CC[C@@H](C=C)OC(=O)COC

atom x y z x0 y0 z0 Fx Fy Fz work
C1 1.064 -2.235 3.754 1.105 -2.201 3.805 -61.2 85.4 -93.8 -2.2
C2 0.516 -1.465 2.936 0.454 -1.571 3.012 83.2 -125.7 166.3 10.4
C3 -0.276 -0.837 2.069 -0.307 -0.816 2.021 -9.4 -14.5 -112.5 2.7
C4 0.406 -1.137 0.709 0.252 -1.015 0.608 -374.1 -25.7 -28.5 28.7
C5 0.203 -2.479 0.194 0.158 -2.436 0.154 -126.9 111.9 -183.8 8.9
C6 -0.539 -2.737 -1.019 -0.483 -2.855 -0.933 313.9 -342.7 380.7 45.4
O7 -0.482 -0.199 -0.297 -0.498 -0.196 -0.302 10.2 41.6 -4.3 0.0
C8 -0.224 1.353 -0.427 -0.133 1.098 -0.374 200.2 -201.4 230.3 40.9
O9 0.712 1.692 0.342 0.744 1.598 0.276 -84.0 12.3 -71.4 0.4
C10 -0.970 1.827 -1.411 -0.999 1.808 -1.399 -128.2 131.5 -7.1 0.6
O11 -0.592 3.240 -1.451 -0.725 3.166 -1.510 -170.6 -44.5 64.5 11.1
C12 0.461 3.311 -2.144 0.483 3.428 -2.201 108.5 130.1 -111.4 12.0
H13 1.638 -2.748 4.402 1.673 -2.748 4.517 33.9 -31.4 38.5 2.8
H14 -1.281 -1.085 1.947 -1.351 -1.130 2.030 -37.3 -26.9 7.1 2.2
H15 -0.292 0.152 2.182 -0.264 0.245 2.263 7.9 95.6 10.7 5.0
H16 1.196 -0.789 0.654 1.290 -0.680 0.597 316.0 130.3 -17.1 22.4
H17 0.671 -3.038 0.796 0.660 -3.143 0.803 72.4 -131.5 84.1 6.8
H18 -0.979 -2.254 -1.523 -0.993 -2.166 -1.589 -235.3 279.8 -271.0 22.9
H19 -0.471 -3.875 -1.163 -0.505 -3.905 -1.186 -13.6 43.0 -9.5 -0.3
H20 -0.725 1.428 -2.314 -0.884 1.284 -2.356 -1.0 -36.9 -60.1 4.0
H21 -2.066 1.740 -1.027 -2.037 1.699 -1.089 38.0 2.2 -30.9 1.5
H22 1.266 2.884 -1.618 1.341 3.027 -1.662 40.9 -8.6 3.2 0.8
H23 0.587 4.611 -2.205 0.575 4.507 -2.274 11.3 -86.2 -7.0 4.7
H24 0.373 2.900 -3.206 0.449 3.000 -3.208 5.1 12.3 23.0 0.8

Sum of the work: 232.4 kcal/mol. Energy above the relaxed shape: 216.3 kcal/mol

## COC(=O)[C@@](N)(C#N)C[Si](C)(C)C

atom x y z x0 y0 z0 Fx Fy Fz work
C1 3.083 1.767 -0.058 3.073 1.703 -0.109 6.0 -137.4 -78.4 6.4
O2 1.982 1.067 0.593 1.983 1.046 0.554 8.3 37.6 4.9 -0.5
C3 1.884 -0.193 0.354 1.903 -0.260 0.317 55.6 -96.8 -77.1 5.2
O4 2.650 -0.866 -0.431 2.647 -0.876 -0.399 -59.3 62.1 65.2 0.8
C5 0.765 -0.944 1.130 0.770 -0.918 1.120 -9.8 66.2 -45.3 1.1
N6 0.486 -2.170 0.425 0.498 -2.201 0.497 -79.4 -3.3 61.6 1.8
C7 1.309 -1.024 2.446 1.306 -1.065 2.501 64.1 -46.5 222.9 7.0
N8 1.686 -1.198 3.640 1.694 -1.214 3.581 -56.0 29.1 -183.9 5.0
C9 -0.541 -0.008 1.224 -0.504 -0.067 1.166 19.1 -15.0 -17.6 1.3
Si10 -1.487 0.130 -0.497 -1.433 0.144 -0.474 5.1 -6.3 39.6 0.5
C11 -2.538 -1.382 -0.800 -2.513 -1.338 -0.818 33.3 34.5 -72.3 1.8
C12 -2.510 1.654 -0.327 -2.512 1.652 -0.244 -18.4 26.2 49.4 2.0
C13 -0.288 0.371 -1.823 -0.257 0.426 -1.897 33.5 20.6 -77.6 4.0
H14 2.933 1.680 -1.206 2.961 1.612 -1.186 7.5 -2.3 43.8 0.6
H15 4.031 1.249 0.205 4.015 1.256 0.195 -15.7 14.9 -3.1 0.2
H16 3.023 2.718 0.154 3.017 2.739 0.201 -7.0 109.0 40.0 2.1
H17 1.296 -2.675 0.312 1.368 -2.678 0.294 58.4 -27.7 -13.9 2.3
H18 -0.048 -2.741 1.157 -0.053 -2.779 1.116 14.0 18.0 -36.8 0.4
H19 -1.169 -0.579 1.932 -1.189 -0.536 1.878 0.2 19.4 0.5 0.4
H20 -0.189 1.006 1.582 -0.261 0.913 1.578 -17.3 -29.0 -1.2 2.0
H21 -1.897 -2.204 -1.049 -1.909 -2.220 -1.023 8.9 -11.3 -2.7 0.0
H22 -3.114 -1.638 -0.015 -3.165 -1.558 0.030 -47.2 -18.6 61.8 1.9
H23 -3.180 -1.191 -1.686 -3.152 -1.149 -1.683 5.6 -2.5 11.9 0.0
H24 -1.896 2.563 -0.065 -1.909 2.544 -0.063 -10.1 -19.4 -16.3 0.2
H25 -3.199 1.861 -1.148 -3.124 1.836 -1.128 4.9 2.0 -0.1 0.2
H26 -3.155 1.570 0.622 -3.186 1.531 0.605 14.7 -3.0 -29.8 0.1
H27 -0.830 0.542 -2.834 -0.827 0.559 -2.819 11.7 -10.7 35.0 0.2
H28 0.416 -0.475 -2.029 0.413 -0.422 -2.042 -14.6 13.6 8.3 0.3
H29 0.348 1.312 -1.802 0.345 1.323 -1.749 -16.1 -23.5 11.4 0.2

Sum of the work: 47.4 kcal/mol. Energy above the relaxed shape: 48.8 kcal/mol